**Computed reaction enthalpies from bond strengths (isolated molecules, 298.15 K, bond dissociation enthalpies in kcal/mol, ±0.5 kcal/mol)**

CC(C)COCC=O + hydrogen sulfide (S) → O=CCS + CC(C)CO
Broken: C-O in CC(C)COCC=O 76.7, S-H in hydrogen sulfide (S) 90.9
Formed: C-S in O=CCS 67.1, O-H in CC(C)CO 104.5
ΔH = 167.6 - 171.6 = -4.0 kcal/mol

O=C(S)Cc1ccccc1 + hydrogen chloride (Cl) → O=C(S)Cc1ccc(Cl)cc1 + hydrogen ([H][H])
Broken: C-H in O=C(S)Cc1ccccc1 113.0, Cl-H in hydrogen chloride (Cl) 103.0
Formed: C-Cl in O=C(S)Cc1ccc(Cl)cc1 97.0, H-H in hydrogen ([H][H]) 104.1
ΔH = 216.0 - 201.1 = 14.9 kcal/mol